Computed geometry and vibrations (gas phase, Å, at the energy minimum)

**O=C(O)Cc1ccnc(O)c1, C7H7NO3**

18
O=C(O)Cc1ccnc(O)c1 C7H7NO3
C -0.0033 0.4831 -0.0363
C -1.2061 -0.5249 1.7539
H -2.1771 -1.3118 3.1322
C 1.0310 -0.2311 1.9956
O -0.5661 -0.5680 -3.0721
H 2.1105 0.6680 0.3774
H 0.8797 1.7914 -1.4831
C -1.2083 0.0385 0.4760
H -2.1309 0.1127 -0.0806
H 1.8988 -0.3543 2.6291
C 0.2927 -0.0220 -2.4345
H 1.6509 -1.0864 -3.1472
O 1.5973 -0.3509 -2.5241
C 1.1484 0.3413 0.7438
H -0.8731 1.5605 -1.6748
C 0.0644 1.0736 -1.4226
N -0.1303 -0.6634 2.5078
O -2.3787 -0.9564 2.2593

Frequencies (harmonic, cm-1): 11, 34, 88, 212, 237, 262, 418, 451, 460, 490, 519, 573, 586, 606, 656, 744, 758, 816, 842, 878, 920, 947, 985, 990, 1013, 1120, 1131, 1176, 1220, 1237, 1295, 1310, 1341, 1364, 1385, 1486, 1491, 1527, 1624, 1668, 1822, 3086, 3153, 3185, 3209, 3210, 3769, 3788
Zero-point energy: 359.4 kJ/mol
Entropy at 298.15 K (vibrations below 60 cm^-1 counted as 60): 405.4 J/(mol K)
Rotational constants (GHz): 2.230, 0.685, 0.578

**C=C(C)c1cccc(/C=C/C(F)F)c1, C12H12F2**

26
C=C(C)c1cccc(/C=C/C(F)F)c1 C12H12F2
H -1.7420 -1.0168 -2.0310
H -3.7304 3.0159 -0.1187
H 0.0839 -2.6596 -2.1000
C -0.8511 0.1484 -0.4479
H 3.6842 0.7258 2.4358
C 0.1271 -1.8384 -1.3987
H 3.7387 -2.1896 0.7681
H 2.3422 1.5641 1.4862
H 2.0001 -2.4673 -0.5783
H 3.9511 -1.5892 2.4089
C -3.9176 2.4137 -1.0065
C 3.2125 -1.7942 1.6379
C 0.2369 0.2406 0.4174
H -3.0587 0.7292 -2.0936
H -1.8327 1.8343 0.4934
F -5.1697 1.8856 -0.9036
C 1.2919 -0.6774 0.3817
C -1.9068 1.1615 -0.3556
C 2.4548 -0.5438 1.2897
C 1.2123 -1.7294 -0.5321
C 2.8398 0.6466 1.7660
H 0.2545 1.0388 1.1483
C -0.8983 -0.9089 -1.3643
C -2.9169 1.3393 -1.2111
H 2.5401 -2.5756 1.9930
F -3.9461 3.2465 -2.0848

Frequencies (harmonic, cm-1): 20, 40, 70, 86, 94, 146, 196, 217, 250, 258, 323, 376, 391, 420, 473, 507, 521, 534, 608, 616, 632, 694, 736, 739, 811, 855, 894, 915, 923, 925, 966, 990, 997, 1015, 1027, 1068, 1080, 1097, 1120, 1147, 1169, 1197, 1231, 1278, 1310, 1338, 1343, 1353, 1371, 1412, 1418, 1447, 1472, 1491, 1506, 1528, 1627, 1648, 1683, 1717, 3036, 3099, 3101, 3133, 3140, 3152, 3178, 3184, 3189, 3200, 3210, 3240
Zero-point energy: 545.4 kJ/mol
Entropy at 298.15 K (vibrations below 60 cm^-1 counted as 60): 484.6 J/(mol K)
Rotational constants (GHz): 1.736, 0.249, 0.228